Computed deprotonation enthalpies (gas phase, 298.15 K, ±2 kJ/mol)

**Nc1ccc(CO[SiH3])cc1**

ion formed,atom,deprotonation enthalpy (kJ/mol)
[NH-]c1ccc(CO[SiH3])cc1,N,1502.6

**C#Cc1nccc(CC(C)=O)n1**

ion formed,atom,deprotonation enthalpy (kJ/mol)
C#Cc1nccc([CH-]C(C)=O)n1,C,1398.6
C#Cc1nccc(CC([CH2-])=O)n1,C,1485.8
[C-]#Cc1nccc(CC(C)=O)n1,C,1519.2

**COCN=CCS**

ion formed,atom,deprotonation enthalpy (kJ/mol)
COCN=CC[S-],S,1449.6

**c1cc2c([nH]1)SCCC2**

ion formed,atom,deprotonation enthalpy (kJ/mol)
c1cc2c([n-]1)SCCC2,N,1476.8

**CSc1cccc2ccc(CO)cc12**

ion formed,atom,deprotonation enthalpy (kJ/mol)
CSc1cccc2ccc(C[O-])cc12,O,1530.1

**CBN**

ion formed,atom,deprotonation enthalpy (kJ/mol)
CB[NH-],N,1591.4

**O=[N+]([O-])c1ccc(-c2cc[nH]n2)cc1**

ion formed,atom,deprotonation enthalpy (kJ/mol)
O=[N+]([O-])c1ccc(-c2cc[n-]n2)cc1,N,1405.6

**CS(=O)(=O)C1COc2csnc21**

ion formed,atom,deprotonation enthalpy (kJ/mol)
CS(=O)(=O)[C-]1COc2csnc21,C,1442.8
[CH2-]S(=O)(=O)C1COc2csnc21,C,1498.2

**CC(=O)NN1CCOC(CO)C1**

ion formed,atom,deprotonation enthalpy (kJ/mol)
CC(=O)[N-]N1CCOC(CO)C1,N,1464.1
CC(=O)NN1CCOC(C[O-])C1,O,1530.2
[CH2-]C(=O)NN1CCOC(CO)C1,C,1538.6